# Bonds broken and formed, calculated (gas phase, 298.15 K, bond dissociation enthalpies in kcal/mol, from a machine-learned potential, ±0.6 kcal/mol)

C=CC(CC#N)OC=CC(=C)C + C → C=CC(C)CC#N + C=C(C)C=CO
Broken: C-O in C=CC(CC#N)OC=CC(=C)C 43.9, C-H in C 104.7
Formed: C-C in C=CC(C)CC#N 76.5, O-H in C=C(C)C=CO 77.2
ΔH = 148.6 - 153.7 = -5.1 kcal/mol

C=NOC(=O)Cc1ccncc1 + Br → Brc1ccncc1 + C=NOC(C)=O
Broken: C-C in C=NOC(=O)Cc1ccncc1 97.8, Br-H in Br 87.2
Formed: C-Br in Brc1ccncc1 81.0, C-H in C=NOC(C)=O 98.8
ΔH = 185.0 - 179.8 = 5.2 kcal/mol

C#CCC(F)CC1CCC1 + O → OCC1CCC1 + C#CCCF
Broken: C-C in C#CCC(F)CC1CCC1 92.4, O-H in O 118.6
Formed: C-O in OCC1CCC1 93.1, C-H in C#CCCF 100.6
ΔH = 211.0 - 193.7 = 17.3 kcal/mol